Electron affinities of radicals (computed, gas phase, 298.15 K, machine-learned potential, ±2 kJ/mol):

| radical | anion | electron affinity (kJ/mol) |
| --- | --- | --- |
| CCC1=Cc2cccc(F)c2[N]1 | CCc1cc2cccc(F)c2[n-]1 | 252 |
| CCC1=Cc2cccc(Cl)c2[N]1 | CCc1cc2cccc(Cl)c2[n-]1 | 259 |